Reaction enthalpies from bond strengths, computed (gas phase, 298.15 K, bond dissociation enthalpies in kJ/mol, ±2 kJ/mol)

NC(=O)PCC(=O)O + C → CPCC(=O)O + NC=O: ΔH 17 kJ/mol
  broken: P-C in NC(=O)PCC(=O)O 285, C-H in C 438
  formed: P-C in CPCC(=O)O 313, C-H in NC=O 393

Nc1ccc(CPC(F)F)cc1 + N → NC(F)F + Nc1ccc(CP)cc1: ΔH -11 kJ/mol
  broken: C-P in Nc1ccc(CPC(F)F)cc1 299, N-H in N 449
  formed: C-N in NC(F)F 419, P-H in Nc1ccc(CP)cc1 340